Bond lengths and angles (calculated, gas phase, atoms numbered as in the SMILES, hydrogens last)

**C=CO[C@H](/C=C\CC)NC(C)=O**

bond: length (Å)
C1=C2: 1.332
C2-O3: 1.363
O3-C4: 1.417
C4-C5: 1.502
C5=C6: 1.334
C6-C7: 1.497
C7-C8: 1.527
C4-N9: 1.444
N9-C10: 1.361
C10-C11: 1.507
C10=O12: 1.220

angle: value (degrees)
C1-C2-O3: 128.4
C2-O3-C4: 117.5
O3-C4-C5: 105.4
O3-C4-N9: 110.4
C5-C4-N9: 112.3
C4-C5-C6: 124.2
C5-C6-C7: 126.5
C6-C7-C8: 111.5
C4-N9-C10: 123.5
N9-C10-C11: 115.6
N9-C10-O12: 122.7
C11-C10-O12: 121.8

**C=CO[C@H](/C=C/CC)P(C)C**

bond: length (Å)
C1=C2: 1.333
C2-O3: 1.359
O3-C4: 1.424
C4-C5: 1.498
C5=C6: 1.332
C6-C7: 1.496
C7-C8: 1.527
C4-P9: 1.864
P9-C10: 1.835
P9-C11: 1.833

angle: value (degrees)
C1-C2-O3: 128.2
C2-O3-C4: 117.2
O3-C4-C5: 113.2
O3-C4-P9: 110.1
C5-C4-P9: 109.4
C4-C5-C6: 125.0
C5-C6-C7: 124.3
C6-C7-C8: 111.7
C4-P9-C10: 98.9
C4-P9-C11: 99.4
C10-P9-C11: 99.9